A distorted molecule, calculated positions (bohr) and forces (hartree/bohr, ±0.00018). Atoms in the order of the SMILES, hydrogens last

# CC(=O)CCC(=O)SC[N+](=O)[O-]

Energy above the relaxed shape: 0.0148 hartree

{"atoms": ["C", "C", "O", "C", "C", "C", "O", "S", "C", "N", "O", "O", "H", "H", "H", "H", "H", "H", "H", "H", "H"],
 "positions": [[5.527, 0.455, 3.875], [3.628, 1.299, 1.987], [2.123, 2.999, 2.501], [3.657, 0.153, -0.574], [1.411, 0.901, -2.268], [-0.966, 0.118, -1.031], [-1.256, -1.736, 0.355], [-3.702, 1.877, -2.127], [-6.062, -0.02, -0.691], [-6.915, -2.287, -2.137], [-5.47, -3.045, -3.793], [-8.762, -3.267, -1.379], [5.086, -1.546, 4.432], [5.483, 1.637, 5.584], [7.407, 0.556, 3.077], [3.691, -1.966, -0.28], [5.487, 0.537, -1.422], [1.417, 2.962, -2.454], [1.496, 0.078, -4.133], [-7.831, 1.125, -0.546], [-5.488, -0.684, 1.073]],
 "forces": [[-0.0017, -0.0173, 0.0182], [-0.0233, 0.0391, 0.0109], [0.0107, -0.0175, -0.0059], [-0.0009, -0.0415, -0.0103], [0.0254, 0.0167, 0.0233], [-0.0377, -0.0417, 0.0153], [0.0123, 0.0384, -0.023], [0.0089, -0.0051, 0.0053], [-0.0352, 0.0365, -0.025], [0.0726, 0.0123, -0.0209], [-0.0146, -0.0022, 0.0008], [-0.0499, -0.0256, 0.0124], [0.0077, 0.017, -0.0061], [-0.0037, -0.0039, -0.0089], [0.0047, -0.0049, -0.0021], [-0.0027, 0.0205, -0.0047], [0.0013, 0.0046, -0.0049], [-0.0025, -0.003, -0.0028], [0.0011, -0.0047, -0.0041], [0.0174, -0.007, 0.0037], [0.0101, -0.0106, 0.0286]]}

Bond to hydrogen, length, relaxed length, force on H away from its neighbour:
C1–H13 2.123 2.061 -0.0192
C1–H14 2.078 2.050 -0.0095
C1–H15 2.045 2.059 0.0049
C4–H16 2.140 2.060 -0.0210
C4–H17 2.053 2.064 0.0040
C5–H18 2.069 2.058 -0.0027
C5–H19 2.040 2.063 0.0057
C9–H20 2.112 2.049 -0.0181
C9–H21 1.970 2.054 0.0321